Isomers of C8H12F3P, computed (gas phase, 298.15 K, ±0.9 kJ/mol):

isomer: relative enthalpy (kJ/mol)
- CP(C)/C(=C\C(F)(F)F)C1CC1: 6.4
- CP(C)/C(=C/C(F)(F)F)C1CC1: 0.0